## Bond strengths, computed (isolated molecules, 298.15 K, some bonds left out, ±0.6 kcal/mol)

### CC(=O)C1c2nnc([Si](C)(C)CCN)nc2CCC1(C)C(=O)O

{"bond": "C-C", "radicals_formed": "C[C]=O + CC1(C(=O)O)[CH]c2nnc([Si](C)(C)CCN)nc2CC1", "bond_dissociation_enthalpy_kcal_per_mol": 71.4}
{"bond": "C-C", "radicals_formed": "[CH2][Si](C)(C)c1nnc2c(n1)CCC(C)(C(=O)O)C2C(C)=O + [CH2]N", "bond_dissociation_enthalpy_kcal_per_mol": 80.0}
{"bond": "C-C", "radicals_formed": "CC(=O)C1[C](C(=O)O)CCc2nc([Si](C)(C)CCN)nnc21 + [CH3]", "bond_dissociation_enthalpy_kcal_per_mol": 80.1}
{"bond": "C-N", "radicals_formed": "[CH2]C[Si](C)(C)c1nnc2c(n1)CCC(C)(C(=O)O)C2C(C)=O + [NH2]", "bond_dissociation_enthalpy_kcal_per_mol": 83.5}
{"bond": "C-H", "radicals_formed": "CC(=O)C1c2nnc([Si](C)(C)CCN)nc2[CH]CC1(C)C(=O)O + [H]", "bond_dissociation_enthalpy_kcal_per_mol": 85.9}
{"bond": "C-H", "radicals_formed": "CC(=O)[C]1c2nnc([Si](C)(C)CCN)nc2CCC1(C)C(=O)O + [H]", "bond_dissociation_enthalpy_kcal_per_mol": 86.4}
{"bond": "C-C", "radicals_formed": "[CH3] + CC1(C(=O)O)CCc2nc([Si](C)(C)CCN)nnc2C1[C]=O", "bond_dissociation_enthalpy_kcal_per_mol": 87.6}
{"bond": "C-C", "radicals_formed": "C[C]1CCc2nc([Si](C)(C)CCN)nnc2C1C(C)=O + O=[C]O", "bond_dissociation_enthalpy_kcal_per_mol": 88.8}
{"bond": "C-Si", "radicals_formed": "CC(=O)C1c2nnc([Si](C)C)nc2CCC1(C)C(=O)O + [CH2]CN", "bond_dissociation_enthalpy_kcal_per_mol": 89.4}
{"bond": "C-H", "radicals_formed": "CC(=O)C1c2nnc([Si](C)(C)C[CH]N)nc2CCC1(C)C(=O)O + [H]", "bond_dissociation_enthalpy_kcal_per_mol": 90.8}
{"bond": "C-Si", "radicals_formed": "CC(=O)C1c2nnc([Si](C)CCN)nc2CCC1(C)C(=O)O + [CH3]", "bond_dissociation_enthalpy_kcal_per_mol": 92.8}
{"bond": "C-H", "radicals_formed": "[CH2]C(=O)C1c2nnc([Si](C)(C)CCN)nc2CCC1(C)C(=O)O + [H]", "bond_dissociation_enthalpy_kcal_per_mol": 96.2}
{"bond": "C-H", "radicals_formed": "CC(=O)C1c2nnc([Si](C)(C)[CH]CN)nc2CCC1(C)C(=O)O + [H]", "bond_dissociation_enthalpy_kcal_per_mol": 97.6}
{"bond": "C-H", "radicals_formed": "CC(=O)C1c2nnc([Si](C)(C)CCN)nc2C[CH]C1(C)C(=O)O + [H]", "bond_dissociation_enthalpy_kcal_per_mol": 98.4}
{"bond": "N-H", "radicals_formed": "CC(=O)C1c2nnc([Si](C)(C)CC[NH])nc2CCC1(C)C(=O)O + [H]", "bond_dissociation_enthalpy_kcal_per_mol": 99.9}
{"bond": "C-Si", "radicals_formed": "CC(=O)C1c2nn[c]nc2CCC1(C)C(=O)O + C[Si](C)CCN", "bond_dissociation_enthalpy_kcal_per_mol": 101.0}
{"bond": "C-H", "radicals_formed": "[CH2][Si](C)(CCN)c1nnc2c(n1)CCC(C)(C(=O)O)C2C(C)=O + [H]", "bond_dissociation_enthalpy_kcal_per_mol": 101.4}
{"bond": "C-H", "radicals_formed": "[CH2]C1(C(=O)O)CCc2nc([Si](C)(C)CCN)nnc2C1C(C)=O + [H]", "bond_dissociation_enthalpy_kcal_per_mol": 101.9}
{"bond": "C-O", "radicals_formed": "CC(=O)C1c2nnc([Si](C)(C)CCN)nc2CCC1(C)[C]=O + [OH]", "bond_dissociation_enthalpy_kcal_per_mol": 109.7}
{"bond": "O-H", "radicals_formed": "CC(=O)C1c2nnc([Si](C)(C)CCN)nc2CCC1(C)C([O])=O + [H]", "bond_dissociation_enthalpy_kcal_per_mol": 109.9}

### CC(=O)C=Cn1ncc(OC(F)(F)F)c1C

{"bond": "C-O", "radicals_formed": "CC(=O)C=Cn1ncc([O])c1C + F[C](F)F", "bond_dissociation_enthalpy_kcal_per_mol": 75.6}
{"bond": "C-C", "radicals_formed": "[CH3] + Cc1c(OC(F)(F)F)cnn1C=C[C]=O", "bond_dissociation_enthalpy_kcal_per_mol": 86.2}
{"bond": "C-H", "radicals_formed": "[CH2]c1c(OC(F)(F)F)cnn1C=CC(C)=O + [H]", "bond_dissociation_enthalpy_kcal_per_mol": 90.4}
{"bond": "C-H", "radicals_formed": "[CH2]C(=O)C=Cn1ncc(OC(F)(F)F)c1C + [H]", "bond_dissociation_enthalpy_kcal_per_mol": 95.8}
{"bond": "C-C", "radicals_formed": "C[C]=O + [CH]=Cn1ncc(OC(F)(F)F)c1C", "bond_dissociation_enthalpy_kcal_per_mol": 98.8}
{"bond": "C-N", "radicals_formed": "[CH]=CC(C)=O + CC1=C(OC(F)(F)F)C=N[N]1", "bond_dissociation_enthalpy_kcal_per_mol": 104.6}
{"bond": "C-H", "radicals_formed": "CC(=O)C=[C]n1ncc(OC(F)(F)F)c1C + [H]", "bond_dissociation_enthalpy_kcal_per_mol": 112.6}
{"bond": "C-H", "radicals_formed": "CC(=O)[C]=Cn1ncc(OC(F)(F)F)c1C + [H]", "bond_dissociation_enthalpy_kcal_per_mol": 113.1}
{"bond": "C-O", "radicals_formed": "CC(=O)C=Cn1nc[c]c1C + [O]C(F)(F)F", "bond_dissociation_enthalpy_kcal_per_mol": 114.4}
{"bond": "C-C", "radicals_formed": "CC(=O)C=Cn1[c]c(OC(F)(F)F)cn1 + [CH3]", "bond_dissociation_enthalpy_kcal_per_mol": 115.7}
{"bond": "C-H", "radicals_formed": "CC(=O)C=Cn1n[c]c(OC(F)(F)F)c1C + [H]", "bond_dissociation_enthalpy_kcal_per_mol": 118.3}
{"bond": "C-F", "radicals_formed": "CC(=O)C=Cn1ncc(O[C](F)F)c1C + [F]", "bond_dissociation_enthalpy_kcal_per_mol": 128.7}

### CC(=O)CC(=O)NCOc1nnsn1

{"bond": "C-C", "radicals_formed": "C[C]=O + [CH2]C(=O)NCOc1nnsn1", "bond_dissociation_enthalpy_kcal_per_mol": 80.0}
{"bond": "C-C", "radicals_formed": "[CH2]C(C)=O + O=[C]NCOc1nnsn1", "bond_dissociation_enthalpy_kcal_per_mol": 83.5}
{"bond": "C-C", "radicals_formed": "[CH3] + O=[C]CC(=O)NCOc1nnsn1", "bond_dissociation_enthalpy_kcal_per_mol": 86.4}
{"bond": "C-H", "radicals_formed": "CC(=O)[CH]C(=O)NCOc1nnsn1 + [H]", "bond_dissociation_enthalpy_kcal_per_mol": 91.8}
{"bond": "C-H", "radicals_formed": "[CH2]C(=O)CC(=O)NCOc1nnsn1 + [H]", "bond_dissociation_enthalpy_kcal_per_mol": 95.9}
{"bond": "C-H", "radicals_formed": "CC(=O)CC(=O)N[CH]Oc1nnsn1 + [H]", "bond_dissociation_enthalpy_kcal_per_mol": 97.2}
{"bond": "C-N", "radicals_formed": "CC(=O)C[C]=O + [NH]COc1nnsn1", "bond_dissociation_enthalpy_kcal_per_mol": 99.3}
{"bond": "C-N", "radicals_formed": "CC(=O)CC([NH])=O + [CH2]Oc1nnsn1", "bond_dissociation_enthalpy_kcal_per_mol": 100.3}
{"bond": "C-O", "radicals_formed": "CC(=O)CC(=O)NC[O] + [c]1nnsn1", "bond_dissociation_enthalpy_kcal_per_mol": 109.3}
{"bond": "N-H", "radicals_formed": "CC(=O)CC(=O)[N]COc1nnsn1 + [H]", "bond_dissociation_enthalpy_kcal_per_mol": 113.6}